## Computed vibrations of CS(=O)(=O)[C@@H]1C[C@H]2CCC[C@H]2C1, C9H16O2S (gas phase, harmonic)

Harmonic vibrations (cm^-1): 49, 74, 98, 132, 192, 211, 256, 271, 303, 349, 377, 412, 490, 514, 532, 569, 576, 689, 770, 786, 825, 836, 868, 911, 924, 934, 944, 967, 980, 988, 1007, 1026, 1044, 1063, 1084, 1136, 1152, 1179, 1198, 1204, 1220, 1245, 1274, 1287, 1303, 1312, 1316, 1335, 1337, 1349, 1349, 1351, 1364, 1374, 1381, 1462, 1464, 1494, 1494, 1497, 1509, 1513, 3019, 3023, 3041, 3050, 3055, 3061, 3062, 3068, 3081, 3099, 3101, 3104, 3108, 3123, 3166, 3175
Zero-point energy: 642.9 kJ/mol
Entropy at 298.15 K (vibrations below 60 cm^-1 counted as 60): 442.2 J/(mol K)
Rotational constants (GHz): 1.897, 0.488, 0.459